**Computed geometry and vibrations of CC(=O)N[C@]1(NO)C[C@@H]2C[C@H](OC(F)(F)F)[C@H](C)[C@H]2[C@H](S)S1, C12H19F3N2O3S2 (isolated molecules, Å, at the energy minimum)**

41
CC(=O)N[C@]1(NO)C[C@@H]2C[C@H](OC(F)(F)F)[C@H](C)[C@H]2[C@H](S)S1
H -2.332 0.247 -3.636
C -1.411 4.326 -1.245
C 0.518 0.370 -0.386
C -0.833 0.960 -2.247
H -1.646 0.346 -0.345
H 0.428 -3.219 4.712
H 1.544 -1.953 5.249
C -0.967 -1.467 -1.245
H 1.612 2.250 -0.617
O -1.481 3.001 -1.143
H -0.164 -1.823 -1.893
C 0.708 -1.714 0.999
F -1.391 4.747 -2.518
C 0.593 1.896 -0.476
H -0.034 0.608 -2.910
C -0.841 0.031 -1.021
H 2.158 -3.570 4.927
O 2.930 -2.257 2.844
F -0.313 4.836 -0.667
H -2.000 1.979 -3.739
C -2.108 1.135 -3.055
H -2.957 1.343 -2.407
F -2.471 4.853 -0.657
S -0.858 -2.385 0.324
H 1.660 0.148 1.426
C 1.436 -2.825 4.607
S -2.495 -2.051 -2.021
H 0.206 2.357 0.433
H 1.292 -0.061 -1.027
C -0.324 2.277 -1.646
H -0.211 -2.342 2.795
O 2.997 -1.588 0.287
H -3.325 -1.451 -1.157
H 1.859 -3.217 0.267
H 0.158 2.897 -2.400
C 0.711 -0.190 1.007
N 0.700 -2.241 2.378
C 1.766 -2.415 3.194
H 3.239 -1.763 1.219
H -0.094 0.145 1.665
N 1.741 -2.219 0.123

Harmonic vibrations (cm^-1): 17, 19, 28, 39, 55, 60, 65, 84, 104, 154, 167, 179, 198, 213, 226, 236, 244, 265, 268, 274, 308, 315, 328, 350, 384, 402, 431, 439, 463, 472, 497, 502, 520, 543, 572, 617, 633, 634, 648, 659, 704, 754, 763, 788, 801, 823, 829, 874, 896, 905, 912, 944, 952, 995, 1010, 1026, 1042, 1044, 1054, 1062, 1086, 1095, 1104, 1130, 1146, 1152, 1168, 1179, 1191, 1207, 1220, 1242, 1244, 1271, 1291, 1296, 1306, 1316, 1323, 1339, 1343, 1366, 1375, 1398, 1409, 1413, 1418, 1428, 1445, 1475, 1476, 1490, 1497, 1502, 1509, 1529, 1543, 1724, 2693, 3000, 3016, 3042, 3046, 3053, 3059, 3066, 3073, 3099, 3102, 3119, 3122, 3138, 3156, 3162, 3483, 3489, 3608
Zero-point energy: 201.5 kcal/mol
Entropy at 298.15 K (vibrations below 60 cm^-1 counted as 60): 662.5 J/(mol K)
Rotational constants (GHz): 0.366, 0.130, 0.109